**Reaction thermochemistry (computed, isolated molecules, 298.15 K, from a machine-learned potential, ±0.7 kcal/mol)**

| reaction | heat of reaction (kcal/mol) |
| --- | --- |
| CC(=O)NNC(=O)NC#N + ClCl = N#CNC(=O)NNC(=O)CCl + Cl | -26.1 |
| CC(=O)NNC(=O)NC#N + O = CC(=O)O + N#CNC(=O)NN | 0.1 |
| COC(=O)c1cnccc1C(F)(F)F + C = COC=O + Cc1cnccc1C(F)(F)F | 3.4 |
| COC(=O)c1cnccc1C(F)(F)F + C = COC(=O)c1cnccc1C + FC(F)F | -1.4 |
| O=S(=O)(CCl)NCCO + C = CCNS(=O)(=O)CCl + CO | 6.6 |
| O=S(=O)(CCl)NCCO + ClCl = O=S(=O)(CCl)NCC(O)Cl + Cl | -33.5 |